Isomers, calculated (gas phase, 298.15 K):

**C8H15F (±0.19 kcal/mol)**

{"isomer": "CC(C)[C@@H]1CC[C@H](F)C1", "relative_enthalpy_kcal_per_mol": 0.0}
{"isomer": "CC(C)[C@@H]1CC[C@@H](F)C1", "relative_enthalpy_kcal_per_mol": 0.1}

**C12H13F3 (±0.7 kcal/mol)**

{"isomer": "CCC1(C(F)(F)F)Cc2ccccc2C1", "relative_enthalpy_kcal_per_mol": 0.0}
{"isomer": "FC(F)(F)CCc1cccc(C2CC2)c1", "relative_enthalpy_kcal_per_mol": 23.7}
{"isomer": "FC(F)(F)c1cccc(CC2CCC2)c1", "relative_enthalpy_kcal_per_mol": 26.1}
{"isomer": "FC(F)(F)c1cccc(CCC2CC2)c1", "relative_enthalpy_kcal_per_mol": 28.3}

**C11H19NO (±0.2 kcal/mol)**

{"isomer": "CC(C)[C@H]1CC[C@H](COC#N)CC1", "relative_enthalpy_kcal_per_mol": 0.0}
{"isomer": "CC(C)[C@H]1CC[C@@H](COC#N)CC1", "relative_enthalpy_kcal_per_mol": 1.0}